# Computed bond lengths and angles (isolated molecules, atoms numbered as in the SMILES, hydrogens last)

## C=C(CC#N)CO/C=C/c1ccc(F)cc1

bond	length (Å)
C1=C2	1.331
C2-C3	1.509
C3-C4	1.460
C4#N5	1.156
C2-C6	1.496
C6-O7	1.421
O7-C8	1.355
C8=C9	1.339
C9-C10	1.469
C10:C11	1.399
C11:C12	1.388
C12:C13	1.383
C13-F14	1.343
C13:C15	1.382
C15:C16	1.389
C16:C10	1.398
C1-H17	1.081
C1-H18	1.081
C3-H19	1.092
C3-H20	1.090
C6-H21	1.096
C6-H22	1.092
C8-H23	1.081
C9-H24	1.081
C11-H25	1.081
C12-H26	1.080
C15-H27	1.080
C16-H28	1.082

angle	value (degrees)
C1-C2-C3	124.1
C1-C2-C6	121.5
C3-C2-C6	114.4
C2-C3-C4	113.3
C3-C4-N5	178.8
C2-C6-O7	108.1
C6-O7-C8	116.1
O7-C8-C9	127.4
C8-C9-C10	122.8
C9-C10-C11	122.5
C9-C10-C16	119.4
C11-C10-C16	118.1
C10-C11-C12	121.2
C11-C12-C13	118.7

## C=C(CC#N)CO/C=C\c1ccc(F)cc1

bond	length (Å)
C1=C2	1.331
C2-C3	1.510
C3-C4	1.465
C4#N5	1.156
C2-C6	1.502
C6-O7	1.424
O7-C8	1.362
C8=C9	1.339
C9-C10	1.464
C10:C11	1.403
C11:C12	1.389
C12:C13	1.382
C13-F14	1.343
C13:C15	1.383
C15:C16	1.388
C16:C10	1.401
C1-H17	1.081
C1-H18	1.081
C3-H19	1.088
C3-H20	1.093
C6-H21	1.089
C6-H22	1.093
C8-H23	1.085
C9-H24	1.082
C11-H25	1.078
C12-H26	1.080
C15-H27	1.080
C16-H28	1.082

angle	value (degrees)
C1-C2-C3	121.9
C1-C2-C6	122.2
C3-C2-C6	115.9
C2-C3-C4	112.1
C3-C4-N5	178.5
C2-C6-O7	111.0
C6-O7-C8	113.9
O7-C8-C9	123.2
C8-C9-C10	128.9
C9-C10-C11	124.0
C9-C10-C16	117.8
C11-C10-C16	118.1
C10-C11-C12	120.9
C11-C12-C13	119.0

## CC[Si](C)(C)[C@@H]1C[C@@](CO)([C@H](CCn2cnnn2)NC)CS1

bond	length (Å)
C1-C2	1.532
C2-Si3	1.871
Si3-C4	1.872
Si3-C5	1.867
Si3-C6	1.890
C6-C7	1.543
C7-C8	1.554
C8-C9	1.535
C9-O10	1.410
C8-C11	1.548
C11-C12	1.537
C12-C13	1.524
C13-N14	1.454
N14:C15	1.340
C15:N16	1.314
N16:N17	1.357
N17:N18	1.292
C11-N19	1.474
N19-C20	1.465
C8-C21	1.535
C21-S22	1.805
S22-C6	1.811
N18:N14	1.344
C1-H23	1.089
C1-H24	1.090
C1-H25	1.090
C2-H26	1.094
C2-H27	1.095
C4-H28	1.091
C4-H29	1.091
C4-H30	1.091
C5-H31	1.091
C5-H32	1.091
C5-H33	1.090
C6-H34	1.095
C7-H35	1.095
C7-H36	1.093
C9-H37	1.091
C9-H38	1.098
O10-H39	0.972
C11-H40	1.102
C12-H41	1.089
C12-H42	1.093
C13-H43	1.088
C13-H44	1.088
C15-H45	1.075
N19-H46	1.010
C20-H47	1.088
C20-H48	1.094
C20-H49	1.086
C21-H50	1.092
C21-H51	1.088

angle	value (degrees)
C1-C2-Si3	115.8
C2-Si3-C4	108.8
C2-Si3-C5	110.6
C2-Si3-C6	111.3
C4-Si3-C5	110.1
C4-Si3-C6	106.8
C5-Si3-C6	109.0
Si3-C6-C7	112.9
Si3-C6-S22	113.8
C7-C6-S22	105.6
C6-C7-C8	111.2
C7-C8-C9	108.3
C7-C8-C11	109.7
C7-C8-C21	106.4

## CC(=O)C[C@@H](O)CN(C)C

bond	length (Å)
C1-C2	1.502
C2=O3	1.214
C2-C4	1.517
C4-C5	1.526
C5-O6	1.416
C5-C7	1.523
C7-N8	1.459
N8-C9	1.455
N8-C10	1.454
C1-H11	1.086
C1-H12	1.090
C1-H13	1.091
C4-H14	1.090
C4-H15	1.090
C5-H16	1.096
O6-H17	0.969
C7-H18	1.089
C7-H19	1.100
C9-H20	1.088
C9-H21	1.088
C9-H22	1.100
C10-H23	1.099
C10-H24	1.088
C10-H25	1.089

angle	value (degrees)
C1-C2-O3	122.3
C1-C2-C4	117.0
O3-C2-C4	120.7
C2-C4-C5	111.8
C4-C5-O6	108.5
C4-C5-C7	113.0
O6-C5-C7	109.2
C5-C7-N8	109.8
C7-N8-C9	111.7
C7-N8-C10	110.9
C9-N8-C10	110.1

## C#CCC[C@@](O)(OC)[C@@H]1CO1

bond	length (Å)
C1#C2	1.205
C2-C3	1.461
C3-C4	1.528
C4-C5	1.521
C5-O6	1.404
C5-O7	1.408
O7-C8	1.419
C5-C9	1.517
C9-C10	1.459
C10-O11	1.435
O11-C9	1.427
C1-H12	1.061
C3-H13	1.092
C3-H14	1.090
C4-H15	1.089
C4-H16	1.089
O6-H17	0.965
C8-H18	1.088
C8-H19	1.086
C8-H20	1.092
C9-H21	1.085
C10-H22	1.082
C10-H23	1.079

angle	value (degrees)
C1-C2-C3	178.4
C2-C3-C4	111.7
C3-C4-C5	112.1
C4-C5-O6	106.6
C4-C5-O7	112.6
C4-C5-C9	111.5
O6-C5-O7	111.4
O6-C5-C9	108.2
O7-C5-C9	106.7
C5-O7-C8	114.9
C5-C9-C10	123.2
C5-C9-O11	113.9
C10-C9-O11	59.6
C9-C10-O11	59.1

## C#CCC[C@@](O)(OC)[C@H]1CO1

bond	length (Å)
C1#C2	1.206
C2-C3	1.461
C3-C4	1.529
C4-C5	1.518
C5-O6	1.399
C5-O7	1.410
O7-C8	1.418
C5-C9	1.521
C9-C10	1.458
C10-O11	1.438
O11-C9	1.434
C1-H12	1.061
C3-H13	1.090
C3-H14	1.089
C4-H15	1.090
C4-H16	1.089
O6-H17	0.966
C8-H18	1.092
C8-H19	1.090
C8-H20	1.085
C9-H21	1.083
C10-H22	1.082
C10-H23	1.081

angle	value (degrees)
C1-C2-C3	178.4
C2-C3-C4	111.3
C3-C4-C5	112.0
C4-C5-O6	108.8
C4-C5-O7	106.0
C4-C5-C9	110.7
O6-C5-O7	112.2
O6-C5-C9	109.5
O7-C5-C9	109.7
C5-O7-C8	114.8
C5-C9-C10	121.0
C5-C9-O11	115.2
C10-C9-O11	59.6
C9-C10-O11	59.3